Calculated positions (bohr), displacements from the relaxed shape (bohr), forces (hartree/bohr, ±0.00018) and work on the way back, half of force times distance (hartree), distorted molecules. Atoms in the order of the SMILES, hydrogens last

# CC#CCC(=N)OCc1ccccc1

atom,x (bohr),y (bohr),z (bohr),dx (bohr),dy (bohr),dz (bohr),Fx (hartree/bohr),Fy (hartree/bohr),Fz (hartree/bohr),work (hartree)
C1,-2.143,5.142,-8.671,-0.007,-0.003,-0.025,0.0033,-0.0179,0.0242,0.0003
C2,-0.898,3.161,-7.121,-0.032,-0.059,0.010,-0.0358,0.0582,-0.0432,0.0014
C3,0.200,1.670,-5.895,0.011,0.054,0.008,0.0256,-0.0450,0.0331,0.0009
C4,1.415,-0.221,-4.351,-0.041,0.040,-0.015,0.0240,-0.0267,0.0122,0.0011
C5,1.823,0.606,-1.582,0.012,0.015,0.049,0.0067,-0.0404,-0.0448,0.0014
N6,1.113,2.590,-0.599,0.035,-0.033,0.009,-0.0201,0.0482,0.0156,0.0011
O7,3.098,-1.228,-0.367,0.003,-0.025,-0.003,0.0032,0.0066,-0.0033,0.0001
C8,3.484,-0.734,2.259,0.024,0.039,-0.040,-0.0179,-0.0223,0.0127,0.0009
C9,1.120,-1.657,3.741,-0.086,-0.045,-0.061,0.0550,0.0044,-0.0117,0.0021
C10,0.777,-4.257,4.254,-0.017,-0.073,0.042,0.0236,0.0134,-0.0267,0.0013
C11,-1.274,-4.983,5.601,0.021,0.016,0.022,-0.0068,-0.0338,0.0002,0.0003
C12,-2.974,-3.217,6.518,0.013,0.024,-0.042,-0.0369,-0.0464,0.0359,0.0016
C13,-2.514,-0.769,6.186,0.069,-0.094,0.022,-0.0105,0.0895,-0.0075,0.0047
C14,-0.390,0.131,4.755,0.109,-0.005,-0.028,-0.0495,-0.0167,0.0250,0.0030
H15,-1.896,4.747,-10.613,0.004,-0.012,0.038,0.0044,-0.0031,-0.0214,0.0004
H16,-4.143,5.178,-8.302,0.005,-0.011,-0.071,-0.0076,0.0002,0.0027,0.0001
H17,-1.379,6.965,-8.239,-0.021,-0.043,0.017,0.0050,0.0096,0.0017,0.0002
H18,3.359,-0.731,-5.113,0.047,-0.008,-0.005,-0.0239,0.0060,0.0075,0.0006
H19,0.335,-2.052,-4.261,-0.052,-0.029,0.041,0.0084,0.0184,-0.0041,0.0006
H20,0.171,3.700,-1.898,-0.010,0.003,0.025,0.0077,-0.0084,0.0086,-0.0001
H21,3.877,1.268,2.561,0.010,0.052,-0.051,-0.0020,-0.0046,0.0010,0.0002
H22,5.090,-1.914,2.775,-0.017,-0.003,0.013,0.0010,0.0033,-0.0003,0.0000
H23,2.131,-5.597,3.393,0.012,-0.051,-0.063,-0.0111,0.0068,0.0093,0.0005
H24,-1.618,-6.998,5.843,-0.020,-0.003,-0.045,-0.0003,0.0051,0.0034,0.0001
H25,-4.656,-3.917,7.679,-0.047,-0.048,0.049,0.0254,0.0136,-0.0207,0.0014
H26,-3.915,0.738,6.864,-0.018,0.044,-0.058,0.0227,-0.0265,-0.0069,0.0006
H27,-0.223,2.104,4.396,-0.028,-0.020,-0.030,0.0063,0.0084,-0.0025,0.0001

Sum of the work: 0.0248 hartree. Energy above the relaxed shape: 0.0250 hartree

# C[S@@](=O)C1=C[C@@H]1F

atom,x (bohr),y (bohr),z (bohr),dx (bohr),dy (bohr),dz (bohr),Fx (hartree/bohr),Fy (hartree/bohr),Fz (hartree/bohr),work (hartree)
C1,-3.521,-0.991,0.174,-0.049,0.113,0.059,0.0741,-0.0184,-0.0809,0.0052
S2,-1.947,1.889,-0.680,0.103,-0.055,-0.278,-0.0743,0.0801,0.0964,0.0194
O3,-2.706,3.796,1.811,-0.094,0.274,-0.010,0.0242,-0.0528,-0.0806,0.0080
C4,0.972,0.940,-0.128,-0.093,0.103,-0.009,0.1222,-0.0222,0.0295,0.0070
C5,3.412,1.075,0.975,0.152,-0.061,0.001,-0.0807,0.0312,-0.0019,0.0071
C6,3.120,-0.557,-1.188,-0.044,0.142,-0.088,-0.0087,-0.0950,0.0322,0.0080
F7,4.099,-0.014,-3.406,-0.124,0.020,-0.014,0.0165,0.0161,-0.0352,0.0006
H8,-2.982,-1.640,1.912,-0.050,0.135,-0.068,0.0312,-0.0160,0.0422,0.0033
H9,-5.402,-1.051,0.276,0.100,-0.238,0.265,-0.0782,0.0196,-0.0107,0.0077
H10,-2.866,-2.199,-1.528,-0.014,0.193,-0.167,-0.0120,0.0050,0.0340,0.0023
H11,4.348,2.209,2.492,-0.053,0.103,0.150,-0.0043,-0.0176,-0.0220,0.0024
H12,3.302,-2.965,-0.983,-0.003,-0.239,-0.113,-0.0099,0.0700,-0.0030,0.0082

Sum of the work: 0.0791 hartree. Energy above the relaxed shape: 0.0906 hartree

# O=Cc1cc(C(F)(F)F)[nH]n1

atom,x (bohr),y (bohr),z (bohr),dx (bohr),dy (bohr),dz (bohr),Fx (hartree/bohr),Fy (hartree/bohr),Fz (hartree/bohr),work (hartree)
O1,3.540,4.068,3.991,0.030,0.075,0.002,-0.0377,-0.0382,-0.0031,0.0020
C2,1.947,2.353,4.283,-0.043,0.022,-0.093,0.0357,0.0297,0.0352,0.0021
C3,0.735,0.895,2.275,-0.017,-0.019,-0.060,0.0021,0.0201,0.0152,0.0007
C4,0.989,1.242,-0.363,-0.069,0.065,-0.066,-0.0077,-0.0199,0.0223,0.0011
C5,-0.568,-0.597,-1.279,-0.036,0.019,0.004,-0.0009,-0.0067,-0.0298,0.0001
C6,-1.137,-1.390,-4.004,-0.039,-0.046,-0.061,0.0201,0.0335,0.0338,0.0022
F7,-2.784,-3.241,-3.958,0.010,-0.015,0.032,-0.0098,-0.0118,-0.0126,0.0002
F8,0.968,-2.082,-5.187,0.009,0.057,-0.029,-0.0039,-0.0079,-0.0028,0.0002
F9,-2.045,0.608,-5.257,0.006,0.031,0.006,-0.0062,-0.0086,-0.0038,0.0002
N10,-1.628,-1.809,0.672,0.025,-0.008,-0.022,-0.0199,-0.0140,0.0303,0.0005
N11,-0.933,-0.878,2.990,-0.032,0.025,0.074,0.0086,-0.0034,-0.0442,0.0018
H12,1.437,1.773,6.329,0.006,0.007,0.033,0.0024,0.0055,-0.0300,0.0005
H13,2.229,2.470,-1.312,-0.035,-0.007,-0.027,0.0087,0.0118,-0.0087,0.0001
H14,-2.931,-3.228,0.611,-0.006,-0.019,-0.005,0.0087,0.0098,-0.0017,0.0001

Sum of the work: 0.0117 hartree. Energy above the relaxed shape: 0.0119 hartree

# CC#CC[C@@H](C(=O)O)c1ccc([N+](=O)[O-])cc1

atom,x (bohr),y (bohr),z (bohr),dx (bohr),dy (bohr),dz (bohr),Fx (hartree/bohr),Fy (hartree/bohr),Fz (hartree/bohr),work (hartree)
C1,1.105,-4.945,5.885,-0.066,0.094,-0.024,0.0014,-0.0338,0.0660,0.0024
C2,1.033,-2.426,5.188,-0.114,-0.026,0.079,-0.0032,0.0894,-0.0262,0.0020
C3,0.974,-0.241,4.421,-0.181,-0.024,-0.033,0.0161,-0.0009,0.0040,0.0015
C4,1.117,2.519,3.543,0.018,0.117,-0.040,-0.0343,-0.0594,0.0059,0.0039
C5,-0.990,2.809,1.507,0.013,-0.004,-0.117,-0.0355,-0.0130,0.0780,0.0048
C6,-1.127,5.466,0.900,-0.076,-0.085,0.093,0.0801,0.1002,-0.0257,0.0085
O7,0.827,6.941,0.900,0.081,-0.003,0.112,-0.0764,-0.0586,0.0015,0.0029
O8,-3.354,6.323,0.133,0.010,0.064,0.104,-0.0180,-0.0897,0.0346,0.0012
C9,-0.582,1.178,-0.672,0.060,0.020,0.008,0.0127,-0.0118,-0.0481,-0.0001
C10,-2.315,-0.841,-1.134,-0.014,-0.012,0.023,0.0566,0.0165,-0.0478,0.0010
C11,-2.039,-2.313,-3.269,-0.082,0.081,-0.035,0.0442,0.0203,-0.0107,0.0008
C12,0.124,-1.744,-4.898,0.047,0.187,-0.083,-0.1247,-0.1360,-0.0038,0.0155
N13,0.485,-3.710,-7.113,0.026,-0.136,-0.094,-0.0385,0.0493,0.0662,0.0070
O14,2.234,-3.148,-8.353,-0.054,0.007,0.010,0.0497,-0.0089,-0.0535,0.0016
O15,-1.046,-5.388,-7.355,0.030,-0.123,0.017,0.0010,-0.0094,-0.0051,-0.0005
C16,1.784,-0.100,-4.404,0.019,-0.128,-0.011,0.1166,0.1265,-0.0108,0.0069
C17,1.455,1.652,-2.391,0.066,0.078,-0.079,-0.0518,-0.0488,0.0206,0.0044
H18,0.360,-5.357,7.855,0.080,-0.104,0.104,0.0023,0.0086,-0.0241,0.0016
H19,0.165,-6.058,4.596,0.011,0.157,0.034,-0.0262,-0.0275,-0.0274,0.0028
H20,2.973,-5.664,5.967,-0.127,0.075,-0.075,0.0229,-0.0041,-0.0017,0.0015
H21,2.868,3.011,2.727,-0.040,0.088,-0.020,0.0218,0.0023,-0.0052,0.0003
H22,0.721,3.640,5.178,-0.072,-0.034,0.003,-0.0013,0.0125,0.0055,0.0002
H23,-2.900,2.280,2.585,-0.071,-0.088,0.119,0.0377,0.0091,-0.0282,0.0034
H24,-3.237,7.860,-0.559,-0.021,-0.127,-0.019,0.0132,0.0809,-0.0305,0.0050
H25,-3.743,-1.189,0.082,0.128,-0.031,-0.027,-0.0438,-0.0088,0.0402,0.0032
H26,-3.151,-3.945,-3.654,0.070,-0.006,-0.016,-0.0085,-0.0050,-0.0041,0.0002
H27,3.422,0.402,-5.795,0.103,0.085,-0.116,-0.0321,-0.0194,0.0276,0.0041
H28,2.678,3.174,-2.096,0.001,0.053,-0.141,0.0177,0.0195,0.0028,-0.0003

Sum of the work: 0.0859 hartree. Energy above the relaxed shape: 0.0865 hartree

# O=CCC(=O)[C@@H](O)Oc1ccccc1

atom,x (bohr),y (bohr),z (bohr),dx (bohr),dy (bohr),dz (bohr),Fx (hartree/bohr),Fy (hartree/bohr),Fz (hartree/bohr),work (hartree)
O1,0.059,-6.659,1.257,0.000,0.000,0.000,-0.0002,-0.0001,-0.0001,0.0000
C2,1.694,-5.854,2.622,0.000,0.000,0.000,0.0004,-0.0004,0.0000,0.0000
C3,1.400,-3.571,4.304,0.000,0.000,0.000,-0.0009,0.0000,0.0015,0.0000
C4,-1.189,-2.403,4.144,0.000,0.000,0.000,0.0023,-0.0006,-0.0018,0.0000
O5,-2.650,-2.400,5.897,0.000,0.000,0.000,-0.0016,0.0014,0.0024,0.0000
C6,-1.938,-1.091,1.674,0.000,0.000,0.000,-0.0107,0.0052,0.0061,0.0000
O7,-4.359,-0.150,1.841,0.000,0.000,0.000,-0.0254,-0.0005,0.0906,0.0000
O8,-0.077,0.806,1.387,0.000,0.000,0.000,0.0021,0.0005,0.0001,0.0000
C9,0.100,1.943,-0.942,0.000,0.000,0.000,-0.0003,-0.0004,0.0007,0.0000
C10,-1.689,1.663,-2.844,0.000,0.000,0.000,-0.0005,0.0000,-0.0005,0.0000
C11,-1.301,2.883,-5.145,0.000,0.000,0.000,-0.0005,-0.0003,-0.0001,0.0000
C12,0.816,4.376,-5.542,0.000,0.000,0.000,0.0009,0.0008,-0.0005,0.0000
C13,2.576,4.662,-3.606,0.000,0.000,0.000,0.0001,0.0000,-0.0001,0.0000
C14,2.225,3.449,-1.310,0.000,0.000,0.000,0.0003,0.0000,0.0003,0.0000
H15,3.556,-6.785,2.728,0.000,0.000,0.000,-0.0003,0.0003,0.0000,0.0000
H16,1.777,-4.129,6.252,0.000,0.000,0.000,0.0003,-0.0001,-0.0002,0.0000
H17,2.824,-2.184,3.747,0.000,0.000,0.000,-0.0004,0.0002,0.0000,0.0000
H18,-1.825,-2.408,0.090,0.000,0.000,0.000,-0.0002,-0.0010,-0.0003,0.0000
H19,-4.946,-0.190,4.143,-0.135,-0.008,0.531,0.0350,-0.0046,-0.0989,0.0286
H20,-3.386,0.571,-2.542,0.000,0.000,0.000,0.0002,0.0002,0.0003,0.0000
H21,-2.694,2.669,-6.625,0.000,0.000,0.000,0.0002,0.0000,0.0002,0.0000
H22,1.093,5.321,-7.330,0.000,0.000,0.000,-0.0002,-0.0002,0.0003,0.0000
H23,4.231,5.827,-3.884,0.000,0.000,0.000,-0.0003,-0.0001,0.0000,0.0000
H24,3.571,3.646,0.214,0.000,0.000,0.000,-0.0001,0.0000,-0.0002,0.0000

Sum of the work: 0.0286 hartree. Energy above the relaxed shape: 0.0399 hartree